**Calculated reaction enthalpies from bond strengths (gas phase, 298.15 K, bond dissociation enthalpies in kJ/mol, machine-learned potential, ±2 kJ/mol)**

COCOC(=O)CSC + S -> COCS + CSCC(=O)O
Broken: C-O in COCOC(=O)CSC 366.4, S-H in S 380.5
Formed: C-S in COCS 302.8, O-H in CSCC(=O)O 445.7
ΔH = 746.9 - 748.5 = -1.6 kJ/mol

COOCC(=O)OCS + OO -> COOCC(=O)O + OOCS
Broken: C-O in COOCC(=O)OCS 414.3, O-O in OO 209.5
Formed: C-O in COOCC(=O)O 455.1, O-O in OOCS 187.2
ΔH = 623.8 - 642.3 = -18.5 kJ/mol

CSCOC(=O)CC#N + [H][H] -> CSC + N#CCC(=O)O
Broken: C-O in CSCOC(=O)CC#N 350.8, H-H in [H][H] 435.4
Formed: C-H in CSC 391.1, O-H in N#CCC(=O)O 465.9
ΔH = 786.2 - 857.0 = -70.8 kJ/mol

CSCOC(=O)CCO + Cl -> CCl + O=C(CCO)OCS
Broken: C-S in CSCOC(=O)CCO 305.7, Cl-H in Cl 431.1
Formed: C-Cl in CCl 349.7, S-H in O=C(CCO)OCS 367.4
ΔH = 736.8 - 717.1 = 19.7 kJ/mol

CSCOC(=O)CO + C -> CSCOC(C)=O + CO
Broken: C-C in CSCOC(=O)CO 378.9, C-H in C 438.0
Formed: C-C in CSCOC(C)=O 393.8, C-H in CO 401.6
ΔH = 816.9 - 795.4 = 21.5 kJ/mol